Geometry, calculated (gas phase, Å, at the energy minimum)

22
C9H9NO2S
H -0.792 -2.695 -0.107
C -0.797 2.515 -2.184
H -0.564 0.762 -3.375
H 1.202 -0.245 3.701
C 0.770 -0.785 2.872
C -0.353 -2.179 0.734
H 0.270 0.997 1.752
H -1.966 0.757 -2.276
H 0.135 -3.950 1.835
O -1.782 3.224 -2.201
C -0.911 0.999 -2.372
H 0.594 3.978 -1.975
C -0.295 -0.798 0.739
C 0.732 -2.176 2.888
O -0.872 -0.094 -0.325
S 1.461 -0.199 -1.560
H 1.137 -2.717 3.730
C -0.107 0.206 -1.383
C 0.169 -2.870 1.822
N 0.462 2.986 -2.042
H 1.253 2.367 -2.064
C 0.252 -0.083 1.789

Structure: NC(=O)CC(=S)Oc1ccccc1

11
C3H5NOS
H -0.290 -1.213 0.769
O 0.018 1.201 -1.446
H -1.633 -0.472 -0.123
C -0.751 0.800 1.313
C 0.233 0.159 -0.861
H -0.992 1.774 0.895
H 1.874 -0.398 -1.919
S -0.526 0.611 2.899
C -0.640 -0.296 0.300
H 1.464 -1.482 -0.634
N 1.242 -0.682 -1.193

Structure: NC(=O)CC=S

20
C8H9NOS
N -2.135 -1.676 -0.251
H -0.285 0.636 -1.444
C 0.192 0.878 -0.506
H 0.591 -1.281 -1.943
C 1.214 0.221 1.585
H -3.134 -1.588 -0.301
S -2.061 -1.670 -2.894
H -1.663 -1.656 0.638
C 0.623 -0.114 0.368
C 0.367 2.215 -0.150
H 1.542 -0.572 2.241
C 0.956 2.560 1.057
H 1.840 1.810 2.867
H 0.325 -2.893 -1.266
C 0.069 -1.840 -1.168
O 0.494 -1.460 0.128
C -1.427 -1.707 -1.379
H 0.031 2.984 -0.830
C 1.377 1.555 1.924
H 1.085 3.599 1.323

Structure: NC(=S)COc1ccccc1

21
C8H10N2S
C -1.125 -0.558 0.216
H 2.396 -1.395 -1.101
H -0.036 1.986 -0.551
C -0.974 -1.484 -0.805
C -0.202 1.121 1.856
H -2.118 -0.328 0.580
C -0.506 2.528 1.364
N 0.446 -2.687 -2.360
H -1.007 0.848 2.536
C 0.296 -1.801 -1.294
C -0.022 0.083 0.783
H -0.488 3.654 -0.314
N -0.311 2.738 0.058
H 0.700 1.199 2.465
H -0.302 -3.353 -2.458
H -1.845 -1.967 -1.229
H 1.346 -3.134 -2.408
S -1.010 3.710 2.396
H 2.116 0.241 0.712
C 1.404 -1.164 -0.734
C 1.241 -0.238 0.288

Structure: NC(=S)Cc1ccc(N)cc1